## Electron affinities of radicals (calculated, isolated molecules, 298.15 K, ±2 kJ/mol)

radical: anion; electron affinity (kJ/mol)
[CH2]C(=O)C(=Cc1ccco1)C1CC1: [CH2-]C(=O)C(=Cc1ccco1)C1CC1; 205.2
O=C[CH]Nc1ccccc1: O=C[CH-]Nc1ccccc1; 149.7
O=CC[N]c1ccccc1: O=CC[N-]c1ccccc1; 197.0